## Bonds broken and formed (computed, gas phase, 298.15 K, bond dissociation enthalpies in kJ/mol, from a machine-learned potential, ±2 kJ/mol)

C=C(C(=O)OC)C1CO1 + water, O → methanol, CO + C=C(C(=O)O)C1CO1; broken C-O in C=C(C(=O)OC)C1CO1 369.1, O-H in water, O 496.4; formed C-O in methanol, CO 384.1, O-H in C=C(C(=O)O)C1CO1 461.0; ΔH 865.5 - 845.1 = 20.4 kJ/mol